Calculated forces (±0.9 kJ/mol/Å), one bond to hydrogen stretched or pressed. Atoms in the order of the SMILES, hydrogens last

molecule                     bond    relaxed length (Å)  length (Å)  force on H, away from its neighbour (kJ/mol/Å)  energy above the relaxed shape (kJ/mol)
C=C[C@@H]([SiH3])N/C=C/C#CC  C2–H13  1.085               0.997       369.2                                           14.8
CS[C@@H]1C=CCC[C@H]1C(C)=O   C8–H22  1.094               1.006       347.9                                           13.9